# Enthalpies of isomers (computed, gas phase, 298.15 K)

## C5H9NO3 (±0.19 kcal/mol)

isomer: ΔH relative to the lowest isomer listed (kcal/mol)
O=C(O)C/N=C\CCO: 3.9
O=C(O)C/N=C/CCO: 0.0

## C8H11NO3 (±0.2 kcal/mol)

CC(=O)C[C@@H]1C[C@@H]1/C=C\[N+](=O)[O-]: 2.6
CC(=O)C[C@@H]1C[C@H]1/C=C\[N+](=O)[O-]: 1.2
CC(=O)C[C@@H]1C[C@H]1/C=C/[N+](=O)[O-]: 0.7
CC(=O)C[C@@H]1C[C@@H]1/C=C/[N+](=O)[O-]: 0.0

## C7H14N2O (±0.5 kcal/mol)

CN(C)/C=C/[C@@H](C=O)CN: 38.0
N=C(CCN)OCC1CC1: 36.5
C1C[C@@H]2COCNC[C@@H]2N1: 26.5
OC[C@@H]1C[C@@H]2CNC[C@@H]2N1: 18.7
CC(C)C/C=N/CC(N)=O: 2.7
CCN1CC[C@@H](C(N)=O)C1: 0.0

## C11H22N2 (±0.6 kcal/mol)

CC(C)(C)N1CCN(C2CC2)CC1: 29.4
NN[C@@H]1CCC[C@H]2CCCC[C@@H]2C1: 12.8
CC(C)(C)[C@@H]1CCC[C@@H]2NCN[C@H]21: 0.0

## C9H13OP (±0.2 kcal/mol)

C#CC/C=C\C(=O)CP(C)C: 2.1
C#CC/C=C/C(=O)CP(C)C: 0.0

## C10H12F2O3 (±0.7 kcal/mol)

C#C[C@@H]1CCC[C@@H](C(F)(F)C(=O)OC)O1: 43.7
FC(F)COCOCOc1ccccc1: 23.0
CO[C@@](O)(COc1ccccc1)C(F)F: 16.6
O[C@H](C(F)F)[C@@H](O)COc1ccccc1: 10.1
CO[C@@](O)(CC(F)F)Oc1ccccc1: 4.4
COc1ccc(CC(O)(O)C(F)F)cc1: 1.4
COc1ccc(C(O)(O)CC(F)F)cc1: 0.0

## C10H7N3O4 (±0.7 kcal/mol)

O=[N+]([O-])c1ccc(-c2ccc([N+](=O)[O-])[nH]2)cc1: 90.3
N#CCC(=O)O/N=C/c1ccc([N+](=O)[O-])cc1: 70.5
NC(=O)c1cc(-c2ccc([N+](=O)[O-])cc2)on1: 43.9
COc1cc(C(=O)O)c(C#N)cc1NOC#N: 34.3
O=C(O)c1cc(-c2ccc([N+](=O)[O-])cc2)n[nH]1: 20.9
O=c1cc(-c2ccc([N+](=O)[O-])cc2)[nH]c(=O)[nH]1: 0.0

## C8H11ClN2O (±0.5 kcal/mol)

CO[C@@]1(C#N)N[C@@H](C)[C@@H]1/C=C\Cl: 32.0
N#C[C@@]1(/C=N/O)CCCC[C@H]1Cl: 20.3
COCN(C)c1cc(Cl)ccn1: 0.0